## Conformers (calculated, isolated molecules, atoms numbered as in the SMILES, hydrogens last, ±0.004 eV)

### O=C(O)c1cc(Cc2ccccc2)n[nH]1

| conformer | shape | energy above the lowest (eV) |
| --- | --- | --- |
| 1 | O1-C2-O3-H16 0°; O1-C2-C4-C5 179°; C5-C6-C7-C8 -68°; C6-C7-C8-C9 122° | 0.000 |
| 2 | O1-C2-O3-H16 0°; O1-C2-C4-C5 180°; C5-C6-C7-C8 66°; C6-C7-C8-C9 -120° | 0.000 |
| 3 | O1-C2-O3-H16 0°; O1-C2-C4-C5 0°; C5-C6-C7-C8 -67°; C6-C7-C8-C9 -60° | 0.042 |
| 4 | O1-C2-O3-H16 -179°; O1-C2-C4-C5 -180°; C5-C6-C7-C8 -56°; C6-C7-C8-C9 -72° | 0.190 |

### C=CCC(=N)OC[Si](C)(C)C

| conformer | shape | energy above the lowest (eV) |
| --- | --- | --- |
| 1 | C1-C2-C3-C4 -112°; C2-C3-C4-N5 19°; C3-C4-O6-C7 -177°; C4-O6-C7-Si8 180°; O6-C7-Si8-C9 -179° | 0.000 |
| 2 | C1-C2-C3-C4 112°; C2-C3-C4-N5 -19°; C3-C4-O6-C7 176°; C4-O6-C7-Si8 -95°; O6-C7-Si8-C9 57° | 0.020 |
| 3 | C1-C2-C3-C4 114°; C2-C3-C4-N5 -15°; C3-C4-O6-C7 178°; C4-O6-C7-Si8 96°; O6-C7-Si8-C9 -176° | 0.020 |
| 4 | C1-C2-C3-C4 -111°; C2-C3-C4-N5 20°; C3-C4-O6-C7 -178°; C4-O6-C7-Si8 -94°; O6-C7-Si8-C9 56° | 0.021 |

### C=CCC/C(=N/Cc1ccc([N+](=O)[O-])cc1)OC

| conformer | shape | energy above the lowest (eV) |
| --- | --- | --- |
| 1 | C1-C2-C3-C4 -117°; C2-C3-C4-C5 -178°; C3-C4-C5-N6 1°; C5-N6-C7-C8 177°; N6-C7-C8-C9 -176° | 0.000 |
| 2 | C1-C2-C3-C4 103°; C2-C3-C4-C5 -66°; C3-C4-C5-N6 -75°; C5-N6-C7-C8 -83°; N6-C7-C8-C9 -69° | 0.028 |
| 3 | C1-C2-C3-C4 -117°; C2-C3-C4-C5 -177°; C3-C4-C5-N6 2°; C5-N6-C7-C8 -78°; N6-C7-C8-C9 -48° | 0.035 |
| 4 | C1-C2-C3-C4 -117°; C2-C3-C4-C5 -59°; C3-C4-C5-N6 -78°; C5-N6-C7-C8 180°; N6-C7-C8-C9 14° | 0.051 |
| 5 | C1-C2-C3-C4 120°; C2-C3-C4-C5 180°; C3-C4-C5-N6 -94°; C5-N6-C7-C8 -80°; N6-C7-C8-C9 -61° | 0.055 |